Conformers (calculated, isolated molecules, atoms numbered as in the SMILES, hydrogens last, ±0.1 kcal/mol):

CN[C@@H]1C[C@H](C(F)(F)F)CN[C@@H]1CCc1[nH]ncc1[Si](C)(C)C:

conformer	shape	ΔE (kcal/mol)
1	C1-N2-C3-C4 -71°; C4-C5-C6-F7 -62°; N11-C12-C13-C14 68°; C12-C13-C14-C15 -173°; C13-C14-C15-N16 -98°; N2 on C3 equatorial; C6 on C5 equatorial; C13 on C12 axial	0.00
2	C1-N2-C3-C4 -75°; C4-C5-C6-F7 53°; N11-C12-C13-C14 51°; C12-C13-C14-C15 52°; C13-C14-C15-N16 -80°; hydrogen bond N16-H···N11 2.27 Å	1.44
3	C1-N2-C3-C4 -55°; C4-C5-C6-F7 -71°; N11-C12-C13-C14 59°; C12-C13-C14-C15 50°; C13-C14-C15-N16 57°; N2 on C3 axial; C6 on C5 axial; C13 on C12 equatorial	1.55
4	C1-N2-C3-C4 -59°; C4-C5-C6-F7 -178°; N11-C12-C13-C14 -179°; C12-C13-C14-C15 -51°; C13-C14-C15-N16 122°	2.93
5	C1-N2-C3-C4 -59°; C4-C5-C6-F7 63°; N11-C12-C13-C14 -180°; C12-C13-C14-C15 -60°; C13-C14-C15-N16 95°	4.14

CN[C@@H]1C[C@H](C(F)(F)F)CN[C@H]1CCc1[nH]ncc1[Si](C)(C)C:

conformer	shape	ΔE (kcal/mol)
1	C1-N2-C3-C4 -70°; C4-C5-C6-F7 179°; N11-C12-C13-C14 -163°; C12-C13-C14-C15 48°; C13-C14-C15-N16 -117°; N2 on C3 equatorial; C6 on C5 equatorial; C13 on C12 equatorial	0.00
2	C1-N2-C3-C4 59°; C4-C5-C6-F7 -60°; N11-C12-C13-C14 67°; C12-C13-C14-C15 -168°; C13-C14-C15-N16 -96°; N2 on C3 equatorial; C6 on C5 equatorial; C13 on C12 equatorial	0.31
3	C1-N2-C3-C4 -64°; C4-C5-C6-F7 59°; N11-C12-C13-C14 -64°; C12-C13-C14-C15 -59°; C13-C14-C15-N16 95°; N2 on C3 equatorial; C6 on C5 equatorial; C13 on C12 equatorial	0.97
4	C1-N2-C3-C4 -70°; C4-C5-C6-F7 -62°; N11-C12-C13-C14 71°; C12-C13-C14-C15 -176°; C13-C14-C15-N16 -105°; N2 on C3 equatorial; C6 on C5 equatorial; C13 on C12 equatorial	1.39
5	C1-N2-C3-C4 -62°; C4-C5-C6-F7 59°; N11-C12-C13-C14 -50°; C12-C13-C14-C15 80°; C13-C14-C15-N16 49°; N2 on C3 equatorial; C6 on C5 equatorial; C13 on C12 equatorial	1.88

CN[C@@H]1C[C@@H](C(F)F)CC[C@@H]1/C(O)=C/c1ncns1:

conformer	shape	ΔE (kcal/mol)
1	C1-N2-C3-C4 -73°; C4-C5-C6-F7 59°; C10-C11-C12-O13 -51°; C11-C12-O13-H34 -180°; C12-C14-C15-N16 0°; N2 on C3 axial; C6 on C5 equatorial; C12 on C11 equatorial; hydrogen bond O13-H···N16 1.76 Å	0.00
2	C1-N2-C3-C4 -146°; C4-C5-C6-F7 -60°; C10-C11-C12-O13 170°; C11-C12-O13-H34 179°; C12-C14-C15-N16 -1°; N2 on C3 axial; C6 on C5 equatorial; C12 on C11 equatorial; hydrogen bond O13-H···N16 1.77 Å	0.92
3	C1-N2-C3-C4 -59°; C4-C5-C6-F7 -60°; C10-C11-C12-O13 66°; C11-C12-O13-H34 180°; C12-C14-C15-N16 -1°; N2 on C3 axial; C6 on C5 equatorial; C12 on C11 equatorial; hydrogen bond O13-H···N16 1.77 Å	2.41